Calculated enthalpies of isomers (gas phase, 298.15 K, ±0.9 kJ/mol)

C5H7FO4S:

isomer: relative enthalpy (kJ/mol)
- CS(=O)(=O)/C=C/C(=O)OCF: 0.0
- CS(=O)(=O)/C=C\C(=O)OCF: 14.8

C7H8FNS:

- C=C[C@@H](F)S/C=C/CC#N: 0.0
- C=C[C@@H](F)S/C=C\CC#N: 0.9